Reaction energies, computed (gas phase, 298.15 K, ±0.03 eV):

| reaction | type | heat of reaction (eV) |
| --- | --- | --- |
| N + O=C1CCC(C(=O)O)N1 = NC(=O)C1CCC(=O)N1 + O | reverse of the hydrolysis of the C(=O)-N bond | -0.115 |
| NC(=O)C1NC(=O)CC1Cl + Cl = NC(=O)C1CCC(=O)N1 + ClCl | reverse of the chlorination of a saturated carbon | 1.261 |
| CC1CCC(=O)N1 + NC=O = NC(=O)C1CCC(=O)N1 + C | reverse of the exchange of groups with methane | -0.310 |
| NC(=O)C1CC(Cl)C(=O)N1 + Cl = NC(=O)C1CCC(=O)N1 + ClCl | reverse of the chlorination of a saturated carbon | 1.145 |
| CC1CCC(=O)N1 + CN = NCC1CCC(=O)N1 + C | reverse of the exchange of groups with methane | -0.241 |
| NC(Cl)C1CCC(=O)N1 + Cl = NCC1CCC(=O)N1 + ClCl | reverse of the chlorination of a saturated carbon | 1.554 |
| NCC1(Cl)CCC(=O)N1 + Cl = NCC1CCC(=O)N1 + ClCl | reverse of the chlorination of a saturated carbon | 1.543 |
| Nc1ccc(C2CCC(=O)N2)cc1Cl + Cl = Nc1ccc(C2CCC(=O)N2)cc1 + ClCl | reverse of the chlorination of the aromatic ring | 1.317 |
| Nc1ccc(C2CCC(=O)N2)cc1[N+](=O)[O-] + O = Nc1ccc(C2CCC(=O)N2)cc1 + O[N+](=O)[O-] | reverse of the nitration of the aromatic ring with nitric acid | 1.394 |
| Nc1ccc(C2CCC(=O)N2)c([N+](=O)[O-])c1 + O = Nc1ccc(C2CCC(=O)N2)cc1 + O[N+](=O)[O-] | reverse of the nitration of the aromatic ring with nitric acid | 1.219 |
| Nc1ccc(C2CC(Cl)C(=O)N2)cc1 + Cl = Nc1ccc(C2CCC(=O)N2)cc1 + ClCl | reverse of the chlorination of a saturated carbon | 1.192 |
| O=C1CCC(Cl)(C(=O)O)N1 + Cl = O=C1CCC(C(=O)O)N1 + ClCl | reverse of the chlorination of a saturated carbon | 1.326 |
| CC1CCC(=O)N1 + O=CO = O=C1CCC(C(=O)O)N1 + C | reverse of the exchange of groups with methane | -0.267 |
| COC(=O)C1CCC(=O)N1 + O = O=C1CCC(C(=O)O)N1 + CO | reverse of the esterification with methanol | 0.227 |
| O=C1CCCN1 + O=C=O = O=C1CCC(C(=O)O)N1 | reverse of the loss of carbon dioxide | 0.286 |
| CC1CCC(=O)N1 + FC(F)F = O=C1CCC(C(F)(F)F)N1 + C | reverse of the exchange of groups with methane | -0.295 |
| O=C1CCC(Cl)(C(F)(F)F)N1 + Cl = O=C1CCC(C(F)(F)F)N1 + ClCl | reverse of the chlorination of a saturated carbon | 1.231 |
| O=C1NC(C(F)(F)F)CC1Cl + Cl = O=C1CCC(C(F)(F)F)N1 + ClCl | reverse of the chlorination of a saturated carbon | 1.110 |
| CC1CCC(=O)N1 + CCO = O=C1CCC(CCO)N1 + C | reverse of the exchange of groups with methane | -0.169 |
| O=C1CC(Cl)C(CCO)N1 + Cl = O=C1CCC(CCO)N1 + ClCl | reverse of the chlorination of a saturated carbon | 1.282 |
| CCC1CCC(=O)N1 + CO = O=C1CCC(CCO)N1 + C | reverse of the exchange of groups with methane | -0.300 |
| C=CC1CCC(=O)N1 + O = O=C1CCC(CCO)N1 | reverse of the loss of water | -0.434 |
| CC1CCC(=O)N1 + CCl = O=C1CCC(CCl)N1 + C | reverse of the exchange of groups with methane | -0.178 |
| O=C1CCC(CO)N1 + Cl = O=C1CCC(CCl)N1 + O | reverse of the exchange of chlorine for hydroxyl | -0.248 |
| O=C1CCC(Cl)(CCl)N1 + Cl = O=C1CCC(CCl)N1 + ClCl | reverse of the chlorination of a saturated carbon | 1.411 |
| C=C1CCC(=O)N1 + Cl = O=C1CCC(CCl)N1 | reverse of the loss of hydrogen chloride | -0.405 |
| O=C1CCC(F)(Cl)N1 + Cl = O=C1CCC(F)N1 + ClCl | reverse of the chlorination of a saturated carbon | 1.270 |
| O=C1CC(Cl)C(F)N1 + Cl = O=C1CCC(F)N1 + ClCl | reverse of the chlorination of a saturated carbon | 1.199 |